Computed bonds broken and formed (isolated molecules, 298.15 K, bond dissociation enthalpies in kJ/mol, from a machine-learned potential, ±3 kJ/mol):

CC(=O)NCNS(=O)(=O)c1cccc(N(C)C)c1 + hydrogen sulfide, S -> CC(=O)NS + CNS(=O)(=O)c1cccc(N(C)C)c1: ΔH 83 kJ/mol
  broken: N-C in CC(=O)NCNS(=O)(=O)c1cccc(N(C)C)c1 408, S-H in hydrogen sulfide, S 380
  formed: N-S in CC(=O)NS 304, C-H in CNS(=O)(=O)c1cccc(N(C)C)c1 401

CC(=O)NCNS(=O)(=O)c1ccccc1 + hydrogen bromide, Br -> CC(=O)NCNS(=O)(=O)c1cccc(Br)c1 + hydrogen, [H][H]: ΔH 57 kJ/mol
  broken: C-H in CC(=O)NCNS(=O)(=O)c1ccccc1 469, Br-H in hydrogen bromide, Br 365
  formed: C-Br in CC(=O)NCNS(=O)(=O)c1cccc(Br)c1 342, H-H in hydrogen, [H][H] 435